Acidities (calculated, gas phase, 298.15 K, machine-learned potential, ±0.5 kcal/mol):

**C1CCCC2NC2CC1**

| ion formed | atom | deprotonation enthalpy (kcal/mol) |
| --- | --- | --- |
| C1CCCC2[N-]C2CC1 | N | 386.7 |

**C1CCCNCCC1**

| ion formed | atom | deprotonation enthalpy (kcal/mol) |
| --- | --- | --- |
| C1CCC[N-]CCC1 | N | 389.5 |